Calculated conformers (isolated molecules, atoms numbered as in the SMILES, hydrogens last, ±0.4 kJ/mol):

COC(=O)[C@H](C=O)NC(=O)c1ccccc1:

| conformer | shape | energy above the lowest (kJ/mol) |
| --- | --- | --- |
| 1 | C1-O2-C3-O4 -4°; O2-C3-C5-C6 107°; C3-C5-C6-O7 -129°; C3-C5-N8-C9 -69°; C5-N8-C9-O10 1° | 0.00 |
| 2 | C1-O2-C3-O4 2°; O2-C3-C5-C6 -79°; C3-C5-C6-O7 -119°; C3-C5-N8-C9 -64°; C5-N8-C9-O10 -6° | 0.02 |
| 3 | C1-O2-C3-O4 -5°; O2-C3-C5-C6 -78°; C3-C5-C6-O7 9°; C3-C5-N8-C9 -150°; C5-N8-C9-O10 -6° | 3.72 |
| 4 | C1-O2-C3-O4 -5°; O2-C3-C5-C6 -79°; C3-C5-C6-O7 9°; C3-C5-N8-C9 -156°; C5-N8-C9-O10 -4° | 3.91 |
| 5 | C1-O2-C3-O4 4°; O2-C3-C5-C6 147°; C3-C5-C6-O7 -174°; C3-C5-N8-C9 63°; C5-N8-C9-O10 4° | 12.49 |

COC(=O)[C@H](CN)NC(=O)c1ccccc1:

| conformer | shape | energy above the lowest (kJ/mol) |
| --- | --- | --- |
| 1 | C1-O2-C3-O4 -3°; O2-C3-C5-C6 -57°; C3-C5-C6-N7 -55°; C5-C6-N7-H23 -70°; C3-C5-N8-C9 -157° | 0.00 |
| 2 | C1-O2-C3-O4 2°; O2-C3-C5-C6 -94°; C3-C5-C6-N7 -72°; C5-C6-N7-H23 64°; C3-C5-N8-C9 -59° | 2.13 |
| 3 | C1-O2-C3-O4 1°; O2-C3-C5-C6 -63°; C3-C5-C6-N7 -59°; C5-C6-N7-H23 63°; C3-C5-N8-C9 -159° | 3.42 |
| 4 | C1-O2-C3-O4 -1°; O2-C3-C5-C6 -68°; C3-C5-C6-N7 -174°; C5-C6-N7-H23 -51°; C3-C5-N8-C9 -142° | 4.32 |
| 5 | C1-O2-C3-O4 2°; O2-C3-C5-C6 123°; C3-C5-C6-N7 -63°; C5-C6-N7-H23 166°; C3-C5-N8-C9 -156° | 9.35 |

COC(=O)[C@H](CO)NC(=O)c1ccccc1:

| conformer | shape | energy above the lowest (kJ/mol) |
| --- | --- | --- |
| 1 | C1-O2-C3-O4 0°; O2-C3-C5-C6 -61°; C3-C5-C6-O7 154°; C5-C6-O7-H23 45°; C3-C5-N8-C9 -169°; hydrogen bond O7-H···O10 1.84 Å | 0.00 |
| 2 | C1-O2-C3-O4 0°; O2-C3-C5-C6 -63°; C3-C5-C6-O7 154°; C5-C6-O7-H23 44°; C3-C5-N8-C9 -168°; hydrogen bond O7-H···O10 1.84 Å | 0.23 |
| 3 | C1-O2-C3-O4 3°; O2-C3-C5-C6 -102°; C3-C5-C6-O7 -69°; C5-C6-O7-H23 51°; C3-C5-N8-C9 -55°; hydrogen bond O7-H···O4 2.22 Å | 3.84 |
| 4 | C1-O2-C3-O4 -3°; O2-C3-C5-C6 -60°; C3-C5-C6-O7 -52°; C5-C6-O7-H23 -167°; C3-C5-N8-C9 -163° | 7.24 |
| 5 | C1-O2-C3-O4 -1°; O2-C3-C5-C6 129°; C3-C5-C6-O7 148°; C5-C6-O7-H23 47°; C3-C5-N8-C9 -169°; hydrogen bond O7-H···O10 1.85 Å | 11.77 |

COC(=O)[C@H](Cl)NC(=O)c1ccccc1:

| conformer | shape | energy above the lowest (kJ/mol) |
| --- | --- | --- |
| 1 | C1-O2-C3-O4 -3°; O2-C3-C5-Cl6 -78°; C3-C5-N7-C8 -155°; C5-N7-C8-O9 5°; N7-C8-C10-C11 -159° | 0.00 |
| 2 | C1-O2-C3-O4 -1°; O2-C3-C5-Cl6 93°; C3-C5-N7-C8 -66°; C5-N7-C8-O9 -7°; N7-C8-C10-C11 -164° | 15.61 |
| 3 | C1-O2-C3-O4 -3°; O2-C3-C5-Cl6 -82°; C3-C5-N7-C8 -178°; C5-N7-C8-O9 -148°; N7-C8-C10-C11 -139° | 17.62 |